**Reaction energies, computed (isolated molecules, 298.15 K, ±0.5 kcal/mol)**

reaction: heat of reaction (kcal/mol) | Gibbs energy of reaction (kcal/mol) | log10 K
- OCCCCCCl -> O=CCCCCCl + hydrogen, [H][H]: 16.1 | 7.8 | -5.7